# Calculated bond dissociation enthalpies (isolated molecules, 298.15 K, ±0.5 kcal/mol)

## CC(C)CC(N)CCN

bond: radicals formed; bond dissociation enthalpy (kcal/mol)
- C-C: [CH3] (methyl radical) + C[CH]CC(N)CCN; 87.3
- C-C: C[CH]C (isopropyl radical) + [CH2]C(N)CCN; 87.0
- C-C: [CH2]C(C)C + N[CH]CCN; 82.1
- C-N: CC(C)C[CH]CCN + [NH2] (amino radical); 85.6
- C-C: CC(C)C[CH]N + [CH2]CN; 82.2
- C-C: [CH2]C(N)CC(C)C + [CH2]N; 82.2
- C-N: [CH2]CC(N)CC(C)C + [NH2] (amino radical); 85.3
- C-H: [CH2]C(C)CC(N)CCN + [H] (hydrogen atom); 102.2
- C-H: C[C](C)CC(N)CCN + [H] (hydrogen atom); 96.3
- C-H: CC(C)[CH]C(N)CCN + [H] (hydrogen atom); 99.1
- C-H: CC(C)C[C](N)CCN + [H] (hydrogen atom); 91.3
- N-H: CC(C)CC([NH])CCN + [H] (hydrogen atom); 100.6
- C-H: CC(C)CC(N)[CH]CN + [H] (hydrogen atom); 99.3
- C-H: CC(C)CC(N)C[CH]N + [H] (hydrogen atom); 92.2
- N-H: CC(C)CC(N)CC[NH] + [H] (hydrogen atom); 100.4

## CC(C)CC(N)CF

- C-C: [CH3] (methyl radical) + C[CH]CC(N)CF; 88.0
- C-C: C[CH]C (isopropyl radical) + [CH2]C(N)CF; 87.6
- C-C: [CH2]C(C)C + N[CH]CF; 81.5
- C-N: CC(C)C[CH]CF + [NH2] (amino radical); 87.0
- C-C: CC(C)C[CH]N + [CH2]F; 85.6
- C-F: [CH2]C(N)CC(C)C + [F] (fluorine atom); 114.2
- C-H: [CH2]C(C)CC(N)CF + [H] (hydrogen atom); 101.9
- C-H: C[C](C)CC(N)CF + [H] (hydrogen atom); 96.6
- C-H: CC(C)[CH]C(N)CF + [H] (hydrogen atom); 99.8
- C-H: CC(C)C[C](N)CF + [H] (hydrogen atom); 90.9
- N-H: CC(C)CC([NH])CF + [H] (hydrogen atom); 101.1
- C-H: CC(C)CC(N)[CH]F + [H] (hydrogen atom); 100.5